Computed reaction enthalpies from bond strengths (isolated molecules, 298.15 K, bond dissociation enthalpies in kcal/mol, ±0.6 kcal/mol)

CC(C)(C)c1ccnn1C(C=NO)Nc1ccccc1F + chloromethane (CCl) -> methane (C) + CC(C)(CCl)c1ccnn1C(C=NO)Nc1ccccc1F
Broken: H-C in CC(C)(C)c1ccnn1C(C=NO)Nc1ccccc1F 101.0, C-Cl in chloromethane (CCl) 83.6
Formed: H-C in methane (C) 104.7, C-Cl in CC(C)(CCl)c1ccnn1C(C=NO)Nc1ccccc1F 82.7
ΔH = 184.6 - 187.4 = -2.8 kcal/mol

CC(C)(C)c1ccns1 + hydrogen chloride (Cl) -> CC(C)(CCl)c1ccns1 + hydrogen ([H][H])
Broken: C-H in CC(C)(C)c1ccns1 102.7, Cl-H in hydrogen chloride (Cl) 103.0
Formed: C-Cl in CC(C)(CCl)c1ccns1 85.5, H-H in hydrogen ([H][H]) 104.1
ΔH = 205.7 - 189.6 = 16.1 kcal/mol